Bond strengths (computed, gas phase, 298.15 K, machine-learned potential, ±0.5 kcal/mol):

NCc1ccc(C=O)[nH]1:

bond	radicals formed	bond dissociation enthalpy (kcal/mol)
C-N	[NH2] (amino radical) + [CH2]c1ccc(C=O)[nH]1	71.1
C-C	[CH2]N + O=Cc1cc[c][nH]1	104.6
C-C	NCc1cc[c][nH]1 + [CH]=O (formyl radical)	110.9
N-H	[NH]Cc1ccc(C=O)[nH]1 + [H] (hydrogen atom)	100.5
C-H	N[CH]c1ccc(C=O)[nH]1 + [H] (hydrogen atom)	80.2
C-H	NCc1[c]cc(C=O)[nH]1 + [H] (hydrogen atom)	119.5
C-H	NCc1c[c]c(C=O)[nH]1 + [H] (hydrogen atom)	119.4
C-H	NCc1ccc([C]=O)[nH]1 + [H] (hydrogen atom)	91.8
N-H	NCC1=CC=C(C=O)[N]1 + [H] (hydrogen atom)	97.3

C#CC1CC(CN)CO1:

bond	radicals formed	bond dissociation enthalpy (kcal/mol)
C-C	[C]#C + NCC1C[CH]OC1	118.1
C-C	C#CC1C[CH]CO1 + [CH2]N	80.8
C-N	C#CC1CC([CH2])CO1 + [NH2] (amino radical)	85.9
C-H	[C]#CC1CC(CN)CO1 + [H] (hydrogen atom)	132.5
C-H	C#C[C]1CC(CN)CO1 + [H] (hydrogen atom)	82.4
C-H	C#CC1[CH]C(CN)CO1 + [H] (hydrogen atom)	99.7
C-H	C#CC1C[C](CN)CO1 + [H] (hydrogen atom)	97.1
C-H	C#CC1CC([CH]N)CO1 + [H] (hydrogen atom)	91.4
N-H	C#CC1CC(C[NH])CO1 + [H] (hydrogen atom)	99.9
C-H	C#CC1CC(CN)[CH]O1 + [H] (hydrogen atom)	94.4

CSc1cnc(SC)o1:

bond	radicals formed	bond dissociation enthalpy (kcal/mol)
C-S	[CH3] (methyl radical) + CSc1ncc([S])o1	59.4
C-S	C[S] + CSc1nc[c]o1	95.8
C-S	CSc1cn[c]o1 + C[S]	93.4
C-S	CSc1cnc([S])o1 + [CH3] (methyl radical)	65.9
C-H	[CH2]Sc1cnc(SC)o1 + [H] (hydrogen atom)	96.1
C-H	CSc1[c]nc(SC)o1 + [H] (hydrogen atom)	119.3
C-H	[CH2]Sc1ncc(SC)o1 + [H] (hydrogen atom)	97.7